**Enthalpies of isomers (computed, gas phase, 298.15 K, ±0.9 kJ/mol)**

**C13H15N**

isomer	relative enthalpy (kJ/mol)
N#C[C@@H]1CC[C@H](c2ccccc2)CC1	0
N#C[C@@H]1CC[C@@H](c2ccccc2)CC1	1

**C9H13NO2**

isomer	relative enthalpy (kJ/mol)
CN(C)C/C(O)=C/c1ccco1	0
CN(C)C/C(O)=C\c1ccco1	8

**C9H17NO2**

isomer	relative enthalpy (kJ/mol)
CC(=O)OC/C=N/CC(C)(C)C	0
CC(=O)OC/C=N\CC(C)(C)C	14